## Isomers (computed, gas phase, 298.15 K)

### C14H20N4O3S2 (±0.014 eV)

isomer,ΔH relative to the lowest isomer listed (eV)
NC[C@]1(C(N)=O)C[C@]2(SCc3ccsc3)OC[C@]3(N)OC[C@@]32N1,0.569
NC[C@]1(C(N)=O)C[C@]2(SCc3ccsc3)OC[C@@]3(N)OC[C@@]23N1,0.021
NC[C@]1(C(N)=O)C[C@@]2(SCc3ccsc3)OC[C@]3(N)OC[C@@]32N1,0.000

### C8H7NO (±0.02 eV)

isomer,ΔH relative to the lowest isomer listed (eV)
CC#C[C@H](C=O)/C=C/C#N,0.519
C#Cc1cc(OC)ccn1,0.000

### C8H12FNO2 (±0.01 eV)

isomer,ΔH relative to the lowest isomer listed (eV)
O=[N+]([O-])C1(F)C[C@H]2CCC[C@@H]2C1,0.319
O=[N+]([O-])[C@]1(F)C[C@@H]2CCC[C@@H]2C1,0.028
O=[N+]([O-])[C@@]1(F)C[C@@H]2CCC[C@@H]2C1,0.000

### C4H10BrNOS (±0.008 eV)

isomer,ΔH relative to the lowest isomer listed (eV)
C[S@](=O)C[C@@H](Br)CN,0.029
C[S@](=O)C[C@H](Br)CN,0.000

### C8H8N2O3S (±0.03 eV)

isomer,ΔH relative to the lowest isomer listed (eV)
O=N[C@H](CS)c1ccc([N+](=O)[O-])cc1,2.760
O=[N+]([O-])c1ccc(C/C(S)=N/O)cc1,1.812
O=C(C[N+](=O)[O-])SCc1ccncc1,0.732
O=C(N[C@H](S)[N+](=O)[O-])c1ccccc1,0.136
O=C(C[N+](=O)[O-])Nc1cccc(S)c1,0.101
O=C(NCS)c1cccc([N+](=O)[O-])c1,0.047
O=C(NC[N+](=O)[O-])c1cccc(S)c1,0.001
O=C(CS)Nc1cccc([N+](=O)[O-])c1,0.000

### C10H15NO (±0.01 eV)

isomer,ΔH relative to the lowest isomer listed (eV)
CC(=O)N[C@H]1C[C@H]1/C=C\C1CC1,0.022
CC(=O)N[C@H]1C[C@@H]1/C=C\C1CC1,0.016
CC(=O)N[C@H]1C[C@@H]1/C=C/C1CC1,0.007
CC(=O)N[C@H]1C[C@H]1/C=C/C1CC1,0.000